Computed isomers (isolated molecules, 298.15 K, ±0.2 kcal/mol):

C6H6ClF3O

| isomer | enthalpy above the lowest of these (kcal/mol) |
| --- | --- |
| FC(F)(F)O/C=C\[C@@H]1C[C@H]1Cl | 0.0 |
| FC(F)(F)O/C=C\[C@@H]1C[C@@H]1Cl | 1.6 |
| FC(F)(F)O/C=C/[C@@H]1C[C@H]1Cl | 0.9 |
| FC(F)(F)O/C=C/[C@@H]1C[C@@H]1Cl | 1.8 |

C9H12N2O

| isomer | enthalpy above the lowest of these (kcal/mol) |
| --- | --- |
| CC/C(=N\O)c1ccc(N)cc1 | 0.0 |
| CC/C(=N/O)c1ccc(N)cc1 | 1.8 |